**Calculated conformers (gas phase, atoms numbered as in the SMILES, hydrogens last, machine-learned potential, ±0.4 kJ/mol)**

C=Cc1cc(Cl)cc(COC(F)(F)F)c1C(F)F:

conformer: shape | energy above the lowest (kJ/mol)
1: C1-C2-C3-C4 -41°; C7-C8-C9-O10 -19°; C8-C9-O10-C11 174°; C9-O10-C11-F12 179°; C8-C15-C16-F17 46° | 0.00
2: C1-C2-C3-C4 -30°; C7-C8-C9-O10 109°; C8-C9-O10-C11 175°; C9-O10-C11-F12 177°; C8-C15-C16-F17 -115° | 1.56
3: C1-C2-C3-C4 135°; C7-C8-C9-O10 -22°; C8-C9-O10-C11 -96°; C9-O10-C11-F12 -66°; C8-C15-C16-F17 41° | 1.60
4: C1-C2-C3-C4 -29°; C7-C8-C9-O10 -114°; C8-C9-O10-C11 -178°; C9-O10-C11-F12 -59°; C8-C15-C16-F17 -117° | 1.73
5: C1-C2-C3-C4 135°; C7-C8-C9-O10 81°; C8-C9-O10-C11 179°; C9-O10-C11-F12 -60°; C8-C15-C16-F17 42° | 5.15

N#C[C@H]([SiH3])CCCl:

1: C2-C3-C5-C6 -61°; C3-C5-C6-Cl7 -64° | 0.00
2: C2-C3-C5-C6 -61°; C3-C5-C6-Cl7 -179° | 4.45
3: C2-C3-C5-C6 -179°; C3-C5-C6-Cl7 59° | 5.41
4: C2-C3-C5-C6 58°; C3-C5-C6-Cl7 72° | 7.06
5: C2-C3-C5-C6 59°; C3-C5-C6-Cl7 -179° | 8.41

C#Cc1cncc(Cc2ccccc2)c1:

1: C6-C7-C8-C9 -115°; C7-C8-C9-C10 -111° | 0.00
2: C6-C7-C8-C9 -118°; C7-C8-C9-C10 47° | 0.03
3: C6-C7-C8-C9 -65°; C7-C8-C9-C10 -67° | 1.46
4: C6-C7-C8-C9 51°; C7-C8-C9-C10 -115° | 1.46
5: C6-C7-C8-C9 -85°; C7-C8-C9-C10 -84° | 1.91

CC(C)N(N)c1nnc(Cl)cc1[C@](CBr)(CC#N)CCSC1CC1:

1: C1-C2-N4-N5 -172°; C2-N4-N5-H32 -69°; C2-N4-C6-N7 -47°; C11-C12-C13-C14 -3°; C12-C13-C14-Br15 -69° | 0.00
2: C1-C2-N4-N5 -178°; C2-N4-N5-H32 49°; C2-N4-C6-N7 -46°; C11-C12-C13-C14 -114°; C12-C13-C14-Br15 62° | 2.08
3: C1-C2-N4-N5 62°; C2-N4-N5-H32 -69°; C2-N4-C6-N7 -41°; C11-C12-C13-C14 -179°; C12-C13-C14-Br15 177° | 3.25
4: C1-C2-N4-N5 48°; C2-N4-N5-H32 71°; C2-N4-C6-N7 21°; C11-C12-C13-C14 -21°; C12-C13-C14-Br15 -62° | 8.97

CNc1cc(Cc2nc(SC)no2)c2ncsc2c1C:

1: C1-N2-C3-C4 -14°; C4-C5-C6-C7 -50°; C5-C6-C7-N8 87°; N8-C9-S10-C11 180° | 0.00
2: C1-N2-C3-C4 -14°; C4-C5-C6-C7 -52°; C5-C6-C7-N8 86°; N8-C9-S10-C11 -179° | 0.09
3: C1-N2-C3-C4 15°; C4-C5-C6-C7 -49°; C5-C6-C7-N8 -93°; N8-C9-S10-C11 180° | 2.48
4: C1-N2-C3-C4 -13°; C4-C5-C6-C7 -84°; C5-C6-C7-N8 39°; N8-C9-S10-C11 180° | 4.83

COCCC(=O)N(C)Cc1cccs1:

1: C1-O2-C3-C4 179°; O2-C3-C4-C5 -179°; C3-C4-C5-O6 2°; C4-C5-N7-C8 -14°; C5-N7-C9-C10 84° | 0.00
2: C1-O2-C3-C4 179°; O2-C3-C4-C5 180°; C3-C4-C5-O6 -4°; C4-C5-N7-C8 15°; C5-N7-C9-C10 -86° | 0.00
3: C1-O2-C3-C4 177°; O2-C3-C4-C5 -69°; C3-C4-C5-O6 -81°; C4-C5-N7-C8 6°; C5-N7-C9-C10 -89° | 1.66
4: C1-O2-C3-C4 179°; O2-C3-C4-C5 -180°; C3-C4-C5-O6 -4°; C4-C5-N7-C8 -176°; C5-N7-C9-C10 -87° | 2.74
5: C1-O2-C3-C4 -167°; O2-C3-C4-C5 75°; C3-C4-C5-O6 14°; C4-C5-N7-C8 13°; C5-N7-C9-C10 -90° | 3.69